## Calculated enthalpies of homolysis of CC(=O)Nc1c[nH]c2cc(C=O)ccc12 (gas phase, 298.15 K, from a machine-learned potential, ±0.6 kcal/mol)

bond: radicals formed, enthalpy of homolysis (kcal/mol)
- C-C: [CH3] + O=[C]Nc1c[nH]c2cc(C=O)ccc12, 89.5
- C-N: C[C]=O + [NH]c1c[nH]c2cc(C=O)ccc12, 80.0
- C-N: CC([NH])=O + O=Cc1ccc2[c]c[nH]c2c1, 116.2
- C-C: CC(=O)Nc1c[nH]c2c[c]ccc12 + [CH]=O, 100.7
- C-H: [CH2]C(=O)Nc1c[nH]c2cc(C=O)ccc12 + [H], 97.5
- N-H: CC(=O)[N]c1c[nH]c2cc(C=O)ccc12 + [H], 89.6
- C-H: CC(=O)Nc1[c][nH]c2cc(C=O)ccc12 + [H], 120.5
- N-H: CC(=O)NC1=C[N]c2cc(C=O)ccc21 + [H], 87.0
- C-H: CC(=O)Nc1c[nH]c2[c]c(C=O)ccc12 + [H], 114.4
- C-H: CC(=O)Nc1c[nH]c2cc([C]=O)ccc12 + [H], 90.7
- C-H: CC(=O)Nc1c[nH]c2cc(C=O)[c]cc12 + [H], 115.5
- C-H: CC(=O)Nc1c[nH]c2cc(C=O)c[c]c12 + [H], 112.5